Bond dissociation enthalpy by substituent, computed (isolated molecules, 298.15 K, ±3 kJ/mol):

substituent: molecule | product | bond dissociation enthalpy (kJ/mol)
- tert-butyl: C=CC(OC(=O)CC(C)(C)C)c1ccc(Cl)cc1 | C=CC([O])c1ccc(Cl)cc1 + CC(C)(C)C[C]=O | 425
- bromo: C=CC(OC(=O)CBr)c1ccc(Cl)cc1 | C=CC([O])c1ccc(Cl)cc1 + O=[C]CBr | 414
- trifluoromethyl: C=CC(OC(=O)CC(F)(F)F)c1ccc(Cl)cc1 | C=CC([O])c1ccc(Cl)cc1 + O=[C]CC(F)(F)F | 423
- 2-hydroxyethyl: C=CC(OC(=O)CCCO)c1ccc(Cl)cc1 | C=CC([O])c1ccc(Cl)cc1 + O=[C]CCCO | 428
- acetyl: C=CC(OC(=O)CC(C)=O)c1ccc(Cl)cc1 | C=CC([O])c1ccc(Cl)cc1 + CC(=O)C[C]=O | 426